## Geometry, calculated (isolated molecules, Å, at the energy minimum)

28
C12H15N
H 3.43 2.18 1.56
H 0.67 -1.02 -1.39
H 1.14 -2.35 0.72
H -0.42 4.17 -0.65
C -0.90 1.59 -0.03
H -2.80 -2.39 -1.01
H -1.62 -1.16 1.62
H -0.94 -1.06 -2.11
H -1.79 -3.84 -1.05
C 0.33 2.35 0.23
H 0.50 -3.82 -0.02
C 1.44 1.80 0.87
C 2.56 2.59 1.07
C -0.22 -1.65 -1.55
C 1.58 4.40 0.10
C -1.07 0.33 0.31
H 0.07 -2.51 -2.15
C -0.80 -2.11 -0.22
C 0.24 -2.93 0.55
N 2.65 3.88 0.70
H -2.48 -3.30 0.48
H -0.15 -3.25 1.52
H -1.70 2.10 -0.55
H 1.66 5.43 -0.20
H 1.43 0.77 1.19
C -1.20 -0.93 0.65
C 0.41 3.69 -0.16
C -2.05 -2.96 -0.46

Structure: CC(C)(C)C=C=Cc1ccncc1